## Isomers (calculated, isolated molecules, 298.15 K)

### C12H15NO2 (±1 kJ/mol)

isomer	enthalpy above the lowest of these (kJ/mol)
COCCC(=O)/N=C/c1ccc(C)cc1	0.0
COCCC(=O)/N=C\c1ccc(C)cc1	14.9

### C10H12O (±2 kJ/mol)

isomer	enthalpy above the lowest of these (kJ/mol)
CCC(=O)Cc1ccccc1	0.0
Cc1cccc(/C=C/CO)c1	59.7
C=C(C)c1ccc(CO)cc1	63.2
OCc1ccccc1C1CC1	104.7
CO/C=C/Cc1ccccc1	105.4
Cc1ccc([C@H]2CCO2)cc1	106.7
CC(=O)CC1C=CC=CC=C1	129.5
C#Cc1ccc(C(C)(C)C)o1	202.5
C#C[C@H]1C[C@H](C=C)CCC1=O	222.8
C#CC/C=C/C=C/C=C/CO	335.0
C#CC[C@H](CC#CC)CC=O	344.4
C=C/C=C/OCC(=C)C#CC	351.4

### C8H14O (±1.7 kJ/mol)

isomer	enthalpy above the lowest of these (kJ/mol)
C/C(=C\C=O)C(C)(C)C	0.0
C=C(C)C[C@H](O)C1CC1	79.0
C=CC[C@H](O)C1CCC1	83.5
C=CCC[C@H](O)C1CC1	93.6
C#C[C@H](O)CC(C)(C)C	117.6

### C12H10F2 (±3 kJ/mol)

isomer	enthalpy above the lowest of these (kJ/mol)
F/C=C/C=C/C=C/c1ccc(F)cc1	0.0
CC#Cc1cccc(/C=C/C(F)F)c1	33.4
C#CCc1cccc(/C=C/C(F)F)c1	60.1
C#CC/C=C/c1cccc(C(F)F)c1	63.7

### C8H15NOS (±0.9 kJ/mol)

isomer	enthalpy above the lowest of these (kJ/mol)
CN(C)[C@H]1C[C@H](S)CCC1=O	0.0
CN(C)[C@H]1C[C@@H](S)CCC1=O	6.9

### C16H17N (±1.1 kJ/mol)

isomer	enthalpy above the lowest of these (kJ/mol)
C/C(=C/c1ccc(C)cc1)c1ccc(N)cc1	0.0
C/C(=C\c1ccc(C)cc1)c1ccc(N)cc1	1.2